**Computed electron affinities of radicals (gas phase, 298.15 K, ±0.02 eV)**

{"radical": "[C]#CCCP[Si](C)(C)C", "anion": "[C-]#CCCP[Si](C)(C)C", "electron_affinity_ev": 3.266}